# Computed conformers (gas phase, atoms numbered as in the SMILES, hydrogens last, machine-learned potential, ±0.4 kJ/mol)

## C[C@H]1C[C@@H]2NC[C@H]3NCO[C@]32C1

conformer	shape	ΔE (kJ/mol)
1	differs in other angles	0.00
2	differs in other angles	5.57
3	differs in other angles	14.86
4	differs in other angles	17.92
5	differs in other angles	20.47

## C[C@]12CCCCC[C@H]1[C@@H](C(=O)NCOc1ccccc1)CC2

conformer	shape	ΔE (kJ/mol)
1	C8-C9-C10-O11 117°; C9-C10-N12-C13 166°; C10-N12-C13-O14 -76°; N12-C13-O14-C15 -67°; C13-O14-C15-C16 -9°	0.00
2	C8-C9-C10-O11 -62°; C9-C10-N12-C13 -179°; C10-N12-C13-O14 119°; N12-C13-O14-C15 -74°; C13-O14-C15-C16 171°	0.20
3	C8-C9-C10-O11 96°; C9-C10-N12-C13 -179°; C10-N12-C13-O14 120°; N12-C13-O14-C15 -72°; C13-O14-C15-C16 174°	2.55
4	C8-C9-C10-O11 109°; C9-C10-N12-C13 162°; C10-N12-C13-O14 -84°; N12-C13-O14-C15 176°; C13-O14-C15-C16 1°	7.72
5	C8-C9-C10-O11 101°; C9-C10-N12-C13 -174°; C10-N12-C13-O14 92°; N12-C13-O14-C15 179°; C13-O14-C15-C16 4°	9.55

## C[C@H]1C[C@H](N)[C@]2(Cl)CNC[C@@H]2[C@]1(N)OC[C@@H](O)[Si](C)(C)C

conformer	shape	ΔE (kJ/mol)
1	C3-C4-N5-H29 173°; C11-C12-N13-H37 178°; C11-C12-O14-C15 145°; C12-O14-C15-C16 -162°; O14-C15-C16-O17 59°; C1 on C2 axial; N5 on C4 equatorial; Cl7 on C6 equatorial; C8 on C6 axial; C10 on C11 equatorial; N13 on C12 equatorial; O14 on C12 axial; hydrogen bond O17-H···N9 1.99 Å	0.00
2	C3-C4-N5-H29 -171°; C11-C12-N13-H37 163°; C11-C12-O14-C15 68°; C12-O14-C15-C16 -167°; O14-C15-C16-O17 57°; C1 on C2 equatorial; N5 on C4 axial; Cl7 on C6 axial; C8 on C6 equatorial; C10 on C11 axial; N13 on C12 axial; O14 on C12 equatorial	18.46
3	C3-C4-N5-H29 -62°; C11-C12-N13-H37 69°; C11-C12-O14-C15 -172°; C12-O14-C15-C16 -168°; O14-C15-C16-O17 -62°; C1 on C2 axial; N5 on C4 equatorial; Cl7 on C6 equatorial; C8 on C6 axial; C10 on C11 equatorial; N13 on C12 equatorial; O14 on C12 axial	20.98
4	C3-C4-N5-H29 178°; C11-C12-N13-H37 79°; C11-C12-O14-C15 -170°; C12-O14-C15-C16 -88°; O14-C15-C16-O17 77°; hydrogen bond O17-H···N13 1.85 Å	28.48

## C[C@H]1C[C@H](N)[C@@]2(Cl)CNC[C@H]2[C@]1(N)OC[C@@H](O)[Si](C)(C)C

conformer	shape	ΔE (kJ/mol)
1	C3-C4-N5-H29 62°; C11-C12-N13-H37 -177°; C11-C12-O14-C15 -73°; C12-O14-C15-C16 156°; O14-C15-C16-O17 -68°; C1 on C2 equatorial; N5 on C4 axial; Cl7 on C6 equatorial; C8 on C6 axial; C10 on C11 equatorial; N13 on C12 axial; O14 on C12 equatorial	0.00
2	C3-C4-N5-H29 -70°; C11-C12-N13-H37 -64°; C11-C12-O14-C15 58°; C12-O14-C15-C16 -176°; O14-C15-C16-O17 59°; hydrogen bond O17-H···O14 2.25 Å	1.14
3	C3-C4-N5-H29 176°; C11-C12-N13-H37 -175°; C11-C12-O14-C15 180°; C12-O14-C15-C16 177°; O14-C15-C16-O17 -71°	8.19
4	C3-C4-N5-H29 171°; C11-C12-N13-H37 -62°; C11-C12-O14-C15 53°; C12-O14-C15-C16 162°; O14-C15-C16-O17 170°	12.38
5	C3-C4-N5-H29 49°; C11-C12-N13-H37 -65°; C11-C12-O14-C15 -61°; C12-O14-C15-C16 117°; O14-C15-C16-O17 53°; hydrogen bond O17-H···O14 2.23 Å	13.40